Reaction enthalpies from bond strengths, calculated (isolated molecules, 298.15 K, bond dissociation enthalpies in kJ/mol, ±2 kJ/mol)

NCc1ccc(CO)nn1 + OO (hydrogen peroxide) -> NCO + OCc1ccc(O)nn1
Broken: C-C in NCc1ccc(CO)nn1 396.5, O-O in OO (hydrogen peroxide) 209.5
Formed: C-O in NCO 386.6, C-O in OCc1ccc(O)nn1 485.0
ΔH = 606.0 - 871.6 = -265.6 kJ/mol